# Conformers, computed (isolated molecules, atoms numbered as in the SMILES, hydrogens last, from a machine-learned potential, ±0.4 kJ/mol)

## N/C=C/C=C\C(F)F

conformer: shape | energy above the lowest (kJ/mol)
1: H9-N1-C2-C3 -155°; C2-C3-C4-C5 179°; C4-C5-C6-F7 115° | 0.00
2: H9-N1-C2-C3 -14°; C2-C3-C4-C5 36°; C4-C5-C6-F7 -96° | 6.98
3: H9-N1-C2-C3 -22°; C2-C3-C4-C5 -37°; C4-C5-C6-F7 95° | 8.33
4: H9-N1-C2-C3 -159°; C2-C3-C4-C5 -28°; C4-C5-C6-F7 -41° | 21.97

## N/C=C\C=C/C(F)F

1: H9-N1-C2-C3 159°; C2-C3-C4-C5 -175°; C4-C5-C6-F7 123° | 0.00
2: H9-N1-C2-C3 154°; C2-C3-C4-C5 48°; C4-C5-C6-F7 127° | 0.77

## CC(=O)O/C=C/c1ccc(C(F)(F)F)cc1

1: C1-C2-O4-C5 -180°; C2-O4-C5-C6 178°; C5-C6-C7-C8 164°; C9-C10-C11-F12 86° | 0.00
2: C1-C2-O4-C5 180°; C2-O4-C5-C6 -11°; C5-C6-C7-C8 156°; C9-C10-C11-F12 113° | 14.62
3: C1-C2-O4-C5 -5°; C2-O4-C5-C6 154°; C5-C6-C7-C8 157°; C9-C10-C11-F12 -42° | 29.07

## CC(=O)O/C=C\c1ccc(C(F)(F)F)cc1

1: C1-C2-O4-C5 -180°; C2-O4-C5-C6 -179°; C5-C6-C7-C8 -2°; C9-C10-C11-F12 176° | 0.00
2: C1-C2-O4-C5 179°; C2-O4-C5-C6 178°; C5-C6-C7-C8 -180°; C9-C10-C11-F12 85° | 0.06
3: C1-C2-O4-C5 -179°; C2-O4-C5-C6 -177°; C5-C6-C7-C8 -4°; C9-C10-C11-F12 10° | 0.18
4: C1-C2-O4-C5 179°; C2-O4-C5-C6 178°; C5-C6-C7-C8 -173°; C9-C10-C11-F12 -59° | 0.23

## Cc1ccc([SiH2]CCc2ccccc2)cc1

1: C4-C5-Si6-C7 48°; C5-Si6-C7-C8 61°; Si6-C7-C8-C9 -72°; C7-C8-C9-C10 107° | 0.00
2: C4-C5-Si6-C7 62°; C5-Si6-C7-C8 51°; Si6-C7-C8-C9 59°; C7-C8-C9-C10 65° | 0.87
3: C4-C5-Si6-C7 63°; C5-Si6-C7-C8 53°; Si6-C7-C8-C9 60°; C7-C8-C9-C10 66° | 1.05
4: C4-C5-Si6-C7 90°; C5-Si6-C7-C8 -90°; Si6-C7-C8-C9 58°; C7-C8-C9-C10 -118° | 1.08
5: C4-C5-Si6-C7 112°; C5-Si6-C7-C8 -60°; Si6-C7-C8-C9 178°; C7-C8-C9-C10 85° | 3.10

## C#CC/C=C\C(=O)CC(F)(F)F

1: C2-C3-C4-C5 -180°; C4-C5-C6-O7 1°; C5-C6-C8-C9 74°; C6-C8-C9-F10 56° | 0.00
2: C2-C3-C4-C5 166°; C4-C5-C6-O7 11°; C5-C6-C8-C9 71°; C6-C8-C9-F10 55° | 0.09
3: C2-C3-C4-C5 158°; C4-C5-C6-O7 15°; C5-C6-C8-C9 67°; C6-C8-C9-F10 52° | 0.35